Computed conformers of O=[N+]([O-])c1ccc([C@@H](O)CCl)cc1 (gas phase, atoms numbered as in the SMILES, hydrogens last, from a machine-learned potential, ±0.1 kcal/mol):

conformer  shape                                                                       relative energy (kcal/mol)
1          O1-N2-C4-C5 0°; C6-C7-C8-O9 159°; C7-C8-O9-H17 173°; C7-C8-C10-Cl11 180°    0.00
2          O1-N2-C4-C5 -2°; C6-C7-C8-O9 -14°; C7-C8-O9-H17 80°; C7-C8-C10-Cl11 -68°    1.33
3          O1-N2-C4-C5 -1°; C6-C7-C8-O9 -31°; C7-C8-O9-H17 -71°; C7-C8-C10-Cl11 171°   2.33
4          O1-N2-C4-C5 178°; C6-C7-C8-O9 -36°; C7-C8-O9-H17 -172°; C7-C8-C10-Cl11 67°  2.57